Geometry and vibrations (calculated, isolated molecules, Å, at the energy minimum)

**CP(C)c1cccnc1NC(=O)[C@@H]1CCNCSCC1, C14H22N3OPS**

42
C14H22N3OPS
H -1.665 -1.999 -1.298
C 1.312 4.415 1.561
H -1.654 -5.497 1.718
H 2.581 2.315 -4.102
H 0.753 -1.891 0.542
H -0.249 -5.988 0.755
H -2.137 -5.010 -0.491
S 0.301 -4.140 2.022
N 1.866 1.379 -2.422
C -0.551 -3.812 -1.001
H -0.783 -4.189 -1.999
H 1.871 4.596 -3.389
H -1.651 4.025 1.802
C 2.085 2.472 -3.154
H 1.105 5.292 0.947
C 1.275 1.533 -1.237
C -1.282 3.692 0.832
C -0.692 -2.712 2.517
H 1.047 4.650 2.592
H 0.843 4.864 -1.144
C 0.916 2.769 -0.680
N -1.472 -4.406 -0.031
H -1.965 2.949 0.428
H 2.380 4.201 1.530
H -0.002 -1.943 -1.864
C -0.861 -5.130 1.068
H 1.680 -0.416 -0.860
H -0.002 -2.157 3.154
H -1.233 4.552 0.162
C -0.247 -1.557 0.251
C -1.227 -1.800 1.408
H -1.512 -3.051 3.150
O -1.112 0.680 0.004
C 1.119 3.880 -1.498
H -1.480 -0.842 1.864
C -0.642 -2.289 -1.046
C -0.169 -0.081 -0.090
N 1.063 0.320 -0.554
H 0.476 -4.111 -0.778
P 0.363 2.912 1.071
C 1.699 3.741 -2.751
H -2.148 -2.218 1.014

Frequencies (harmonic, cm-1): 17, 25, 45, 81, 83, 101, 110, 120, 134, 172, 182, 194, 204, 213, 222, 233, 250, 267, 286, 306, 315, 334, 371, 412, 426, 450, 476, 490, 510, 546, 594, 612, 627, 673, 682, 700, 721, 724, 755, 762, 781, 803, 815, 832, 847, 884, 891, 902, 920, 939, 961, 967, 968, 980, 996, 1010, 1042, 1054, 1069, 1096, 1108, 1131, 1155, 1169, 1182, 1196, 1236, 1241, 1251, 1267, 1277, 1292, 1308, 1312, 1320, 1326, 1328, 1349, 1365, 1393, 1410, 1417, 1455, 1460, 1464, 1466, 1468, 1468, 1480, 1482, 1485, 1488, 1497, 1501, 1522, 1615, 1621, 1757, 2962, 3015, 3024, 3027, 3028, 3036, 3043, 3063, 3065, 3077, 3079, 3093, 3109, 3110, 3125, 3136, 3155, 3177, 3183, 3210, 3554, 3603
Zero-point energy: 923.0 kJ/mol
Entropy at 298.15 K (vibrations below 60 cm^-1 counted as 60): 620.3 J/(mol K)
Rotational constants (GHz): 0.565, 0.142, 0.125

**CP(C)c1ccn(C(=O)N[C@@H]2CCCNC2)c1, C12H20N3OP**

37
C12H20N3OP
C -1.525 1.343 1.917
H 3.090 0.120 0.543
H -1.130 0.552 -1.227
H -4.875 3.313 0.191
H -3.908 3.825 -1.206
C 3.030 -0.898 -1.350
H 5.120 -0.704 -0.878
N 3.944 -2.498 0.930
H -1.088 1.443 2.894
H 5.511 -3.074 -0.309
N 1.134 -0.168 -0.009
H -5.584 3.320 -1.435
N -0.755 0.870 0.873
H 0.515 -0.580 -0.684
C 0.600 0.504 1.039
C -4.675 3.131 -0.865
C 4.490 -2.705 -0.406
H -6.390 0.622 -0.843
H -3.602 1.968 2.025
C 2.501 -0.659 0.055
H 1.936 -2.690 0.453
H -5.213 -0.543 -0.233
H 3.905 -3.501 -0.877
C -2.778 1.594 1.441
P -4.120 1.407 -1.179
C -5.458 0.516 -0.287
H 4.553 -1.887 1.461
H 4.803 -1.699 -2.293
C 4.447 -1.461 -1.289
C 2.603 -1.939 0.889
H -5.604 0.898 0.724
C -1.531 0.834 -0.269
H 2.262 -1.740 1.904
C -2.791 1.275 0.040
O 1.206 0.802 2.045
H 2.997 0.028 -1.925
H 2.379 -1.620 -1.856

Frequencies (harmonic, cm-1): 24, 27, 47, 52, 75, 103, 115, 149, 165, 200, 208, 217, 240, 256, 294, 318, 322, 352, 356, 401, 442, 453, 459, 505, 558, 601, 628, 642, 691, 722, 729, 760, 772, 793, 807, 829, 850, 875, 889, 890, 890, 915, 945, 949, 970, 973, 997, 1008, 1053, 1089, 1103, 1124, 1144, 1147, 1178, 1194, 1222, 1248, 1258, 1297, 1315, 1319, 1329, 1333, 1348, 1352, 1359, 1382, 1386, 1393, 1407, 1424, 1465, 1468, 1476, 1480, 1481, 1491, 1491, 1500, 1507, 1522, 1550, 1569, 1773, 3002, 3012, 3021, 3027, 3028, 3030, 3065, 3078, 3083, 3094, 3107, 3115, 3115, 3129, 3130, 3244, 3261, 3287, 3518, 3640
Zero-point energy: 829.2 kJ/mol
Entropy at 298.15 K (vibrations below 60 cm^-1 counted as 60): 570.0 J/(mol K)
Rotational constants (GHz): 1.100, 0.151, 0.143

**CP(C)c1ccnc(/C(S)=C/c2cnon2)c1, C11H12N3OPS**

29
C11H12N3OPS
N 0.121 4.442 4.647
C 0.836 3.819 3.762
H 1.871 4.067 3.609
H -0.690 -1.414 -3.942
H -2.332 -1.826 -1.964
N 1.743 0.579 0.038
H -2.515 -3.536 -2.398
H -0.678 -3.098 -4.514
C 0.488 0.213 0.329
C -1.967 -2.835 -1.769
C -0.179 -2.375 -3.869
C 0.489 1.948 2.055
H 1.526 2.055 1.768
S -1.896 0.612 1.610
C 1.836 -1.192 -1.579
N -1.166 2.899 3.622
P -0.185 -3.027 -2.149
H -2.167 -3.100 -0.732
C 2.388 -0.118 -0.894
H 3.401 0.200 -1.105
O -1.126 3.882 4.574
H -1.159 -1.114 -0.041
C -0.208 1.008 1.380
H 2.429 -1.721 -2.314
H 0.845 -2.264 -4.221
C 0.037 2.836 3.101
C -0.147 -0.852 -0.312
C 0.526 -1.576 -1.295
H -2.121 1.488 2.600

Frequencies (harmonic, cm-1): 9, 24, 58, 67, 73, 111, 142, 164, 197, 206, 221, 243, 259, 275, 294, 341, 348, 355, 377, 425, 442, 515, 621, 623, 631, 681, 695, 708, 727, 735, 758, 816, 830, 846, 871, 883, 887, 892, 903, 920, 926, 951, 969, 990, 1008, 1009, 1039, 1089, 1131, 1151, 1187, 1256, 1272, 1308, 1317, 1332, 1341, 1387, 1427, 1466, 1467, 1469, 1478, 1483, 1507, 1581, 1593, 1624, 1648, 2645, 3030, 3034, 3120, 3124, 3130, 3134, 3169, 3188, 3193, 3211, 3272
Zero-point energy: 561.2 kJ/mol
Entropy at 298.15 K (vibrations below 60 cm^-1 counted as 60): 551.8 J/(mol K)
Rotational constants (GHz): 1.056, 0.160, 0.142

**CP(C)c1ccnc(/C(S)=C\c2cnon2)c1, C11H12N3OPS**

29
C11H12N3OPS
H -1.206 1.616 -1.376
C -1.321 -2.791 -0.035
C 0.508 1.090 0.977
N -0.352 -0.961 -3.041
C 1.302 3.008 -0.866
H 3.039 -0.514 2.566
H 0.198 -3.071 3.134
H 1.104 3.951 -1.376
H 2.286 3.077 -0.407
C 2.094 -0.357 2.061
H -2.276 2.101 -0.036
H 0.949 -1.282 -1.465
H -1.279 0.031 0.386
S -0.912 -3.506 2.525
C 1.742 0.906 1.610
C -0.040 -1.416 -1.866
H -1.978 -3.651 -0.064
N 1.322 -1.438 1.918
H -1.683 3.310 -1.163
C -1.172 -2.075 -1.296
C -0.688 -2.484 1.113
P 0.021 2.767 0.432
C -1.418 2.392 -0.639
N -2.148 -2.012 -2.165
H 2.416 1.737 1.769
H 1.299 2.198 -1.596
C -0.303 -0.033 0.843
O -1.660 -1.320 -3.240
C 0.152 -1.273 1.295

Frequencies (harmonic, cm-1): 21, 24, 37, 66, 93, 112, 124, 159, 197, 211, 220, 235, 249, 263, 273, 302, 330, 349, 380, 395, 452, 517, 579, 627, 642, 682, 694, 713, 733, 744, 770, 802, 830, 852, 858, 881, 885, 892, 915, 920, 934, 947, 970, 993, 1003, 1009, 1022, 1049, 1129, 1139, 1214, 1231, 1255, 1312, 1320, 1334, 1355, 1418, 1427, 1457, 1466, 1470, 1478, 1482, 1502, 1574, 1582, 1622, 1669, 2695, 3029, 3032, 3119, 3123, 3130, 3133, 3173, 3184, 3190, 3206, 3270
Zero-point energy: 560.3 kJ/mol
Entropy at 298.15 K (vibrations below 60 cm^-1 counted as 60): 552.9 J/(mol K)
Rotational constants (GHz): 0.442, 0.337, 0.222

**CP(C)c1ccnc(F)c1, C7H9FNP**

19
C7H9FNP
H 1.195 -1.957 0.867
C -0.714 0.895 -1.594
H 1.117 0.277 2.170
N -2.974 0.424 -0.918
H -0.073 1.344 -2.339
C -2.098 0.931 -1.742
H 1.613 -2.146 -0.847
C -0.205 0.266 -0.467
H 2.874 -1.775 0.329
P 1.620 0.206 -0.251
H -3.207 -0.603 0.849
H 2.786 0.743 1.795
F -2.593 1.536 -2.824
C 1.833 -1.592 0.063
H 1.472 1.881 1.498
C 1.748 0.829 1.473
H -0.794 -0.790 1.333
C -2.476 -0.184 0.171
C -1.123 -0.286 0.436

Frequencies (harmonic, cm-1): 23, 106, 165, 196, 198, 219, 233, 265, 299, 397, 463, 469, 569, 611, 686, 708, 726, 750, 826, 846, 885, 908, 911, 919, 970, 989, 1008, 1119, 1137, 1244, 1299, 1318, 1322, 1334, 1420, 1465, 1468, 1477, 1479, 1508, 1598, 1638, 3032, 3034, 3120, 3121, 3132, 3133, 3182, 3200, 3209
Zero-point energy: 384.8 kJ/mol
Entropy at 298.15 K (vibrations below 60 cm^-1 counted as 60): 413.7 J/(mol K)
Rotational constants (GHz): 2.383, 0.664, 0.600